## Bonds broken and formed, calculated (gas phase, 298.15 K, bond dissociation enthalpies in kcal/mol, from a machine-learned potential, ±0.6 kcal/mol)

CC(C)(C)c1ccnc(C(=O)O)n1 + ammonia (N) → CC(C)(C)c1ccnc(N)n1 + formic acid (O=CO); broken C-C in CC(C)(C)c1ccnc(C(=O)O)n1 99.2, N-H in ammonia (N) 107.2; formed C-N in CC(C)(C)c1ccnc(N)n1 110.5, C-H in formic acid (O=CO) 98.4; ΔH 206.4 - 208.9 = -2.5 kcal/mol

Fc1ncsc1Cl + hydrogen ([H][H]) → Clc1cncs1 + hydrogen fluoride (F); broken C-F in Fc1ncsc1Cl 127.0, H-H in hydrogen ([H][H]) 104.1; formed C-H in Clc1cncs1 115.9, F-H in hydrogen fluoride (F) 136.3; ΔH 231.1 - 252.2 = -21.1 kcal/mol

COC(=O)c1cccc(NCC(N)=O)c1 + methane (C) → methyl acetate (COC(C)=O) + NC(=O)CNc1ccccc1; broken C-C in COC(=O)c1cccc(NCC(N)=O)c1 107.9, C-H in methane (C) 104.7; formed C-C in methyl acetate (COC(C)=O) 94.5, C-H in NC(=O)CNc1ccccc1 112.6; ΔH 212.6 - 207.1 = 5.5 kcal/mol